**Conformers (computed, isolated molecules, atoms numbered as in the SMILES, hydrogens last, from a machine-learned potential, ±0.4 kJ/mol)**

C[C@@H]1CC[C@@H](c2ccc(N)cc2)C1:

conformer: shape | energy above the lowest (kJ/mol)
1: C4-C5-C6-C7 -116°; C8-C9-N10-H25 -155° | 0.00
2: C4-C5-C6-C7 22°; C8-C9-N10-H25 -155° | 1.90
3: C4-C5-C6-C7 170°; C8-C9-N10-H25 27° | 3.37
4: C4-C5-C6-C7 123°; C8-C9-N10-H25 27° | 3.67

C[C@@H]1CC[C@H](c2ccc(N)cc2)C1:

1: C4-C5-C6-C7 122°; C8-C9-N10-H25 154° | 0.00
2: C4-C5-C6-C7 119°; C8-C9-N10-H25 27° | 0.00
3: C4-C5-C6-C7 -166°; C8-C9-N10-H25 -28° | 3.92

C=Cc1cc(SC)cc(C(C)=O)c1:

1: C1-C2-C3-C4 -170°; C4-C5-S6-C7 -178°; C8-C9-C10-C11 -180° | 0.00
2: C1-C2-C3-C4 -171°; C4-C5-S6-C7 -2°; C8-C9-C10-C11 -2° | 2.60
3: C1-C2-C3-C4 171°; C4-C5-S6-C7 60°; C8-C9-C10-C11 177° | 8.36

C=C[C@@H]1CC[C@@H](C#N)C1:

conformer: shape; energy above the lowest (kJ/mol)
1: C1-C2-C3-C4 -123°; 0.00
2: C1-C2-C3-C4 0°; 1.88
3: C1-C2-C3-C4 -5°; 2.65
4: C1-C2-C3-C4 118°; 2.68
5: C1-C2-C3-C4 123°; 2.83